# Computed interaction energies of [C-]#[N+]CCC=C and thiophene, c1ccsc1, C···S (isolated molecules, molecules kept rigid in the shapes that they have in contact, zero with the same shapes far apart, machine-learned potential, ±0.004 eV)

distance (Å)	energy (eV)
3.28	-0.121
3.48	-0.205
3.68	-0.225
3.88	-0.214
4.08	-0.190
4.38	-0.149
4.68	-0.114
5.18	-0.071
5.68	-0.045
6.68	-0.020
7.68	-0.010
9.68	-0.003